**Computed deprotonation enthalpies of Fc1cnn[nH]1 (gas phase, 298.15 K, from a machine-learned potential, ±0.4 kcal/mol)**

ion formed,atom,deprotonation enthalpy (kcal/mol)
Fc1cnn[n-]1,N,331.8